Proton affinities (computed, gas phase, 298.15 K, machine-learned potential, ±1.9 kJ/mol):

N#CC=CP

ion formed: atom, proton affinity (kJ/mol)
[NH+]#CC=CP: N, 801
N#CC=C[PH3+]: P, 800

COCC(N)CF

COCC([NH3+])CF: N, 927

C#CCOC1CC1

C#CC[OH+]C1CC1: O, 803

CS(=O)C#CCC(N)=O

CS(=[OH+])C#CCC(N)=O: O, 906

C=CCCCC(N)=O

C=CCCCC(N)=[OH+]: O, 891

O=C(O)CC(=O)NO

O=C(O)CC(=[OH+])NO: O, 865

CCCCCCN(C)C

CCCCCC[NH+](C)C: N, 971